A distorted molecule: calculated positions (pm) and forces (nN, ±0.014); atoms in the order of the SMILES, hydrogens last

**CSCC(=O)OO[N+](=O)[O-]**

Energy above the relaxed shape: 31 zJ

C1: at (-189.5, 139.1, 145.0); force (-0.220, 1.818, -1.971)
S2: at (-175.2, 154.8, -38.0); force (0.263, -1.104, 0.742)
C3: at (-116.5, -15.7, -74.9); force (2.595, 2.922, -1.369)
C4: at (26.2, -30.7, -26.9); force (-1.848, -0.107, 2.269)
O5: at (56.1, -60.5, 86.2); force (0.384, 0.386, -1.985)
O6: at (113.3, 0.8, -128.1); force (-0.446, 0.139, 0.145)
O7: at (242.3, 6.7, -77.0); force (0.699, -0.239, 0.011)
N8: at (294.0, -134.8, -72.3); force (3.758, 2.616, 0.991)
O9: at (221.2, -217.7, -109.2); force (-1.077, -1.981, -0.426)
O10: at (408.6, -130.8, -33.3); force (-2.190, -0.667, -0.562)
H11: at (-228.1, 237.5, 175.1); force (0.339, -0.593, 0.179)
H12: at (-262.4, 63.8, 166.3); force (-0.356, -0.755, 0.505)
H13: at (-91.9, 120.5, 185.7); force (0.259, -0.238, 0.545)
H14: at (-118.6, -24.9, -182.6); force (-0.357, -0.168, -0.346)
H15: at (-175.7, -86.2, -27.2); force (-1.806, -2.028, 1.273)